Calculated weakest bonds (isolated molecules, 298.15 K, from a machine-learned potential, ±0.03 eV)

molecule                          weakest bond  bond dissociation enthalpy (eV)
CN(Cc1ccc(N)cc1)[N+](=O)[O-]      N-N           2.139
O=C(Cc1ccc(Cl)cc1)OO[N+](=O)[O-]  N-O           1.254